Enthalpies of homolysis (calculated, isolated molecules, 298.15 K, some bonds left out, ±1.9 kJ/mol)

CC#CCBC(F)F

bond: radicals formed; enthalpy of homolysis (kJ/mol)
C-C: methyl radical, [CH3] + [C]#CCBC(F)F; 525
C-C: [C]#CC + [CH2]BC(F)F; 483
C-B: [CH2]C#CC + [BH]C(F)F; 395
C-B: [BH]CC#CC + F[CH]F; 416
C-F: CC#CCB[CH]F + fluorine atom, [F]; 416
C-H: [CH2]C#CCBC(F)F + hydrogen atom, [H]; 381
C-H: CC#C[CH]BC(F)F + hydrogen atom, [H]; 331
B-H: CC#CC[B]C(F)F + hydrogen atom, [H]; 444
C-H: CC#CCB[C](F)F + hydrogen atom, [H]; 332

CC#CCBCC#N

C-C: methyl radical, [CH3] + [C]#CCBCC#N; 526
C-C: [C]#CC + [CH2]BCC#N; 494
C-B: [CH2]C#CC + [BH]CC#N; 405
C-B: [BH]CC#CC + [CH2]C#N; 425
C-C: [CH2]BCC#CC + [C]#N; 486
C-H: [CH2]C#CCBCC#N + hydrogen atom, [H]; 380
C-H: CC#C[CH]BCC#N + hydrogen atom, [H]; 342
B-H: CC#CC[B]CC#N + hydrogen atom, [H]; 448
C-H: CC#CCB[CH]C#N + hydrogen atom, [H]; 378

CC(=O)BCF

C-C: methyl radical, [CH3] + O=[C]BCF; 224
C-B: acetyl radical, C[C]=O + [BH]CF; 371
C-F: [CH2]BC(C)=O + fluorine atom, [F]; 418
C-H: [CH2]C(=O)BCF + hydrogen atom, [H]; 399
C-H: CC(=O)B[CH]F + hydrogen atom, [H]; 357

CC(=O)CBC(F)F

C-C: methyl radical, [CH3] + O=[C]CBC(F)F; 356
C-C: acetyl radical, C[C]=O + [CH2]BC(F)F; 316
C-B: [CH2]C(C)=O + [BH]C(F)F; 423
C-B: [BH]CC(C)=O + F[CH]F; 413
C-F: CC(=O)CB[CH]F + fluorine atom, [F]; 422
C-H: [CH2]C(=O)CBC(F)F + hydrogen atom, [H]; 404
C-H: CC(=O)[CH]BC(F)F + hydrogen atom, [H]; 384
B-H: CC(=O)C[B]C(F)F + hydrogen atom, [H]; 441
C-H: CC(=O)CB[C](F)F + hydrogen atom, [H]; 331

CC(=O)CBCCl

C-C: methyl radical, [CH3] + O=[C]CBCCl; 353
C-C: acetyl radical, C[C]=O + [CH2]BCCl; 320
C-B: [CH2]C(C)=O + [BH]CCl; 415
C-B: [BH]CC(C)=O + [CH2]Cl; 425
C-Cl: [CH2]BCC(C)=O + chlorine atom, [Cl]; 318
C-H: [CH2]C(=O)CBCCl + hydrogen atom, [H]; 407
C-H: CC(=O)[CH]BCCl + hydrogen atom, [H]; 385
B-H: CC(=O)C[B]CCl + hydrogen atom, [H]; 433
C-H: CC(=O)CB[CH]Cl + hydrogen atom, [H]; 364

CC(=O)NBCCF

C-C: methyl radical, [CH3] + O=[C]NBCCF; 373
C-N: acetyl radical, C[C]=O + [NH]BCCF; 430
B-N: CC([NH])=O + [BH]CCF; 590
C-B: [BH]NC(C)=O + [CH2]CF; 438
C-C: [CH2]BNC(C)=O + [CH2]F; 358
C-F: [CH2]CBNC(C)=O + fluorine atom, [F]; 470
C-H: [CH2]C(=O)NBCCF + hydrogen atom, [H]; 411
N-H: CC(=O)[N]BCCF + hydrogen atom, [H]; 472
B-H: CC(=O)N[B]CCF + hydrogen atom, [H]; 443
C-H: CC(=O)NB[CH]CF + hydrogen atom, [H]; 390
C-H: CC(=O)NBC[CH]F + hydrogen atom, [H]; 413

CC(=O)OCBN(C)C

C-C: methyl radical, [CH3] + CN(C)BCO[C]=O; 394
C-O: acetyl radical, C[C]=O + CN(C)BC[O]; 402
C-O: CC([O])=O + [CH2]BN(C)C; 337
C-B: [CH2]OC(C)=O + [BH]N(C)C; 418
B-N: [BH]COC(C)=O + C[N]C; 549
C-N: C[N]BCOC(C)=O + methyl radical, [CH3]; 379
C-H: [CH2]C(=O)OCBN(C)C + hydrogen atom, [H]; 412
C-H: CC(=O)O[CH]BN(C)C + hydrogen atom, [H]; 370
B-H: CC(=O)OC[B]N(C)C + hydrogen atom, [H]; 444
C-H: [CH2]N(C)BCOC(C)=O + hydrogen atom, [H]; 391

CC(C)(C)BCC(=O)O

C-C: methyl radical, [CH3] + C[C](C)BCC(=O)O; 306
C-B: tert-butyl radical, C[C](C)C + [BH]CC(=O)O; 406
C-B: [BH]C(C)(C)C + [CH2]C(=O)O; 423
C-C: [CH2]BC(C)(C)C + O=[C]O; 364
C-O: CC(C)(C)BC[C]=O + hydroxyl radical, [OH]; 457
B-H: CC(C)(C)[B]CC(=O)O + hydrogen atom, [H]; 438
C-H: CC(C)(C)B[CH]C(=O)O + hydrogen atom, [H]; 394
O-H: CC(C)(C)BCC([O])=O + hydrogen atom, [H]; 456